**Effects of one substituent, computed (isolated molecules, 298.15 K, ±2 kJ/mol)**

**Bond dissociation enthalpy**

substituent	molecule	product	bond dissociation enthalpy (kJ/mol)
hydroxymethyl	O=C(NC(CO)C(=O)O)c1ccccc1	[NH]C(=O)c1ccccc1 + O=C(O)[CH]CO	391.0
methylsulfonyl	CS(=O)(=O)C(NC(=O)c1ccccc1)C(=O)O	CS(=O)(=O)[CH]C(=O)O + [NH]C(=O)c1ccccc1	398.1
ethynyl	C#CC(NC(=O)c1ccccc1)C(=O)O	C#C[CH]C(=O)O + [NH]C(=O)c1ccccc1	323.8
bromo	O=C(NC(Br)C(=O)O)c1ccccc1	[NH]C(=O)c1ccccc1 + O=C(O)[CH]Br	373.8
isopropyl	CC(C)C(NC(=O)c1ccccc1)C(=O)O	CC(C)[CH]C(=O)O + [NH]C(=O)c1ccccc1	373.5

substituent	molecule	product	bond dissociation enthalpy (kJ/mol)
azidocarbonyl	CC(CCCN)C(=O)N=[N+]=[N-]	C[CH]C(=O)N=[N+]=[N-] + [CH2]CCN	337.4
acetamido	CC(=O)NC(C)CCCN	C[CH]NC(C)=O + [CH2]CCN	354.6
cyclopropyl	CC(CCCN)C1CC1	C[CH]C1CC1 + [CH2]CCN	359.2
methoxy	COC(C)CCCN	C[CH]OC + [CH2]CCN	356.7
dimethylamino	CC(CCCN)N(C)C	C[CH]N(C)C + [CH2]CCN	334.9

**Oxime formation with NO**

substituent	molecule	product	reaction enthalpy (kJ/mol)
H	CC(=O)COO	CC(COO)=NO + O	-43.6
methylsulfonyl	CS(=O)(=O)CC(=O)COO	CS(=O)(=O)CC(COO)=NO + O	-49.0
chloro	O=C(CCl)COO	ON=C(CCl)COO + O	-47.8
vinyl	C=CCC(=O)COO	C=CCC(COO)=NO + O	-44.4
isopropyl	CC(C)CC(=O)COO	CC(C)CC(COO)=NO + O	-38.9